Relaxed molecules: calculated positions (Å); atoms in the order of the SMILES, hydrogens last

atom	x (Å)	y (Å)	z (Å)
N1	-0.246	1.737	1.706
C2	0.274	0.973	0.618
N3	1.143	-0.101	0.994
C4	-0.145	-0.447	0.319
B5	-0.113	-0.926	-1.156
O6	-1.109	-1.640	-1.760
O7	0.981	-0.591	-1.898
H8	-0.256	1.164	2.540
H9	-1.189	2.053	1.520
H10	0.558	1.575	-0.237
H11	1.895	-0.195	0.321
H12	-0.866	-0.863	1.014
H13	-1.840	-1.842	-1.177
H14	0.914	-0.898	-2.804

Bonds of each atom but hydrogen, with their lengths:
N1: C2 1.428, H8 1.012, H9 1.012
C2: N1 1.428, N3 1.432, C4 1.510, H10 1.084
N3: C2 1.432, C4 1.495, H11 1.014
C4: C2 1.510, N3 1.495, B5 1.551, H12 1.084
B5: C4 1.551, O6 1.366, O7 1.364
O6: B5 1.366, H13 0.957
O7: B5 1.364, H14 0.959

SMILES: N[C@H]1N[C@@H]1B(O)O

---

atom	x (Å)	y (Å)	z (Å)
C1	5.455	-0.541	3.336
C2	3.990	-0.369	3.583
O3	3.455	-0.288	4.654
O4	3.318	-0.317	2.398
C5	1.950	-0.162	2.459
C6	1.246	-0.109	1.324
C7	-0.192	0.049	1.340
C8	-1.001	0.116	0.260
C9	-0.571	0.040	-1.123
C10	-1.375	0.109	-2.199
C11	-2.864	0.274	-2.223
C12	-3.513	-0.933	-2.902
C13	-3.238	1.563	-2.954
H14	5.625	-1.453	2.767
H15	5.976	-0.587	4.284
H16	5.825	0.293	2.742
H17	1.535	-0.095	3.453
H18	1.776	-0.188	0.384
H19	-0.649	0.120	2.320
H20	-2.059	0.236	0.448
H21	0.489	-0.080	-1.304
H22	-0.910	0.039	-3.178
H23	-3.243	0.336	-1.203
H24	-3.153	-1.030	-3.928
H25	-4.597	-0.819	-2.936
H26	-3.277	-1.855	-2.375
H27	-2.873	1.537	-3.982
H28	-4.320	1.688	-2.985
H29	-2.803	2.433	-2.464

Bonds of each atom but hydrogen, with their lengths:
C1: C2 1.496, H14 1.088, H15 1.083, H16 1.089
C2: C1 1.496, O3 1.200, O4 1.363
O3: C2 1.200
O4: C2 1.363, C5 1.378
C5: O4 1.378, C6 1.337, H17 1.079
C6: C5 1.337, C7 1.447, H18 1.082
C7: C6 1.447, C8 1.351, H19 1.084
C8: C7 1.351, C9 1.450, H20 1.081
C9: C8 1.450, C10 1.345, H21 1.082
C10: C9 1.345, C11 1.498, H22 1.086
C11: C10 1.498, C12 1.529, C13 1.528, H23 1.090
C12: C11 1.529, H24 1.092, H25 1.091, H26 1.088
C13: C11 1.528, H27 1.091, H28 1.090, H29 1.089

Double bonds: C2=O3, C5=C6, C7=C8, C9=C10

C5=C6 E: O4 and C7 on opposite sides
C7=C8 Z: C6 and C9 on the same side
C9=C10 Z: C8 and C11 on the same side

SMILES: CC(=O)O/C=C/C=C\C=C/C(C)C

---

atom	x (Å)	y (Å)	z (Å)
C1	2.723	-4.366	1.189
C2	2.054	-3.509	2.055
C3	1.373	-2.405	1.555
C4	1.355	-2.148	0.184
C5	0.639	-0.979	-0.342
C6	-0.054	0.035	0.376
C7	-0.521	0.869	-0.592
C8	-1.305	2.098	-0.568
C9	-1.728	2.637	0.650
C10	-2.475	3.807	0.675
C11	-2.807	4.449	-0.514
C12	-2.389	3.915	-1.728
C13	-1.642	2.746	-1.760
O14	-0.148	0.405	-1.800
N15	0.585	-0.761	-1.637
C16	2.029	-3.013	-0.682
C17	2.707	-4.114	-0.180
H18	3.253	-5.224	1.576
H19	2.062	-3.699	3.119
H20	0.854	-1.746	2.236
H21	-0.180	0.131	1.438
H22	-1.472	2.142	1.576
H23	-2.797	4.217	1.621
H24	-3.390	5.359	-0.493
H25	-2.646	4.411	-2.654
H26	-1.317	2.329	-2.701
H27	2.014	-2.811	-1.743
H28	3.226	-4.776	-0.858

Bonds of each atom but hydrogen, with their lengths:
C1: C2 1.390, C17 1.392, H18 1.080
C2: C1 1.390, C3 1.390, H19 1.081
C3: C2 1.390, C4 1.395, H20 1.080
C4: C3 1.395, C5 1.468, C16 1.397
C5: C4 1.468, C6 1.423, N15 1.314
C6: C5 1.423, C7 1.360, H21 1.074
C7: C6 1.360, C8 1.458, O14 1.347
C8: C7 1.458, C9 1.397, C13 1.398
C9: C8 1.397, C10 1.388, H22 1.081
C10: C9 1.388, C11 1.391, H23 1.080
C11: C10 1.391, C12 1.391, H24 1.081
C12: C11 1.391, C13 1.388, H25 1.081
C13: C8 1.398, C12 1.388, H26 1.079
O14: C7 1.347, N15 1.387
N15: C5 1.314, O14 1.387
C16: C4 1.397, C17 1.387, H27 1.080
C17: C1 1.392, C16 1.387, H28 1.080

Aromatic bonds: C1:C2, C1:C17, C2:C3, C3:C4, C4:C16, C5:C6, C5:N15, C6:C7, C7:O14, C8:C9, C8:C13, C9:C10, C10:C11, C11:C12, C12:C13, O14:N15, C16:C17

SMILES: c1ccc(-c2cc(-c3ccccc3)on2)cc1

---

atom	x (Å)	y (Å)	z (Å)
Br1	1.611	-1.594	-4.009
C2	1.489	-1.140	-2.158
C3	1.071	0.239	-1.771
C4	0.144	-0.933	-1.535
C5	-0.087	-1.474	-0.171
C6	-0.427	-0.753	0.904
C7	-0.673	0.697	0.947
C8	-0.218	1.469	2.165
C9	-1.677	1.218	1.947
H10	2.253	-1.637	-1.582
H11	1.563	0.676	-0.913
H12	0.820	0.923	-2.567
H13	-0.684	-1.008	-2.228
H14	0.022	-2.546	-0.056
H15	-0.554	-1.275	1.848
H16	-0.630	1.221	0.005
H17	0.157	2.469	2.011
H18	0.279	0.908	2.942
H19	-2.164	0.491	2.579
H20	-2.297	2.047	1.644

Bonds of each atom but hydrogen, with their lengths:
Br1: C2 1.910
C2: Br1 1.910, C3 1.492, C4 1.497, H10 1.078
C3: C2 1.492, C4 1.513, H11 1.081, H12 1.079
C4: C2 1.497, C3 1.513, C5 1.485, H13 1.082
C5: C4 1.485, C6 1.338, H14 1.084
C6: C5 1.338, C7 1.471, H15 1.086
C7: C6 1.471, C8 1.512, C9 1.510, H16 1.079
C8: C7 1.512, C9 1.496, H17 1.079, H18 1.080
C9: C7 1.510, C8 1.496, H19 1.079, H20 1.079

Double bond: C5=C6

C5=C6 Z: C4 and C7 on the same side

SMILES: Br[C@H]1C[C@@H]1/C=C\C1CC1

---

atom	x (Å)	y (Å)	z (Å)
C1	0.371	-1.702	-1.896
C2	1.508	-1.458	-1.248
O3	1.770	-0.457	-0.354
C4	0.728	0.424	-0.067
C5	1.323	1.601	0.623
C6	1.165	2.867	0.254
Cl7	0.247	3.372	-1.114
O8	-0.153	-0.235	0.853
C9	-1.477	-0.225	0.569
C10	-2.233	-0.997	1.606
O11	-1.956	0.322	-0.388
H12	0.357	-2.532	-2.585
H13	-0.530	-1.120	-1.784
H14	2.390	-2.064	-1.380
H15	0.172	0.703	-0.958
H16	1.923	1.391	1.499
H17	1.609	3.687	0.795
H18	-3.296	-0.927	1.405
H19	-2.006	-0.609	2.596
H20	-1.915	-2.038	1.576

Bonds of each atom but hydrogen, with their lengths:
C1: C2 1.331, H12 1.079, H13 1.078
C2: C1 1.331, O3 1.367, H14 1.078
O3: C2 1.367, C4 1.394
C4: O3 1.394, C5 1.488, O8 1.434, H15 1.087
C5: C4 1.488, C6 1.328, H16 1.082
C6: C5 1.328, Cl7 1.723, H17 1.078
Cl7: C6 1.723
O8: C4 1.434, C9 1.354
C9: O8 1.354, C10 1.498, O11 1.202
C10: C9 1.498, H18 1.084, H19 1.087, H20 1.089
O11: C9 1.202

Double bonds: C1=C2, C5=C6, C9=O11

C4 [C@H]: H15, C5, O8 anticlockwise seen from O3
C5=C6 Z: C4 and Cl7 on the same side

SMILES: C=CO[C@H](/C=C\Cl)OC(C)=O

---

atom	x (Å)	y (Å)	z (Å)
C1	-2.786	0.405	3.953
C2	-2.381	-0.312	2.710
O3	-2.911	-1.254	2.204
O4	-1.249	0.285	2.180
C5	-0.757	-0.265	1.047
N6	0.238	0.330	0.529
O7	0.627	-0.439	-0.604
C8	1.447	0.247	-1.426
O9	1.741	1.405	-1.294
C10	1.948	-0.667	-2.511
C11	2.330	-0.005	-3.832
O12	2.369	-0.648	-4.842
O13	2.659	1.285	-3.794
H14	-1.962	0.397	4.662
H15	-3.003	1.444	3.713
H16	-3.659	-0.076	4.376
H17	-1.234	-1.160	0.670
H18	1.236	-1.459	-2.717
H19	2.853	-1.143	-2.126
H20	2.496	1.630	-2.896

Bonds of each atom but hydrogen, with their lengths:
C1: C2 1.491, H14 1.087, H15 1.088, H16 1.083
C2: C1 1.491, O3 1.193, O4 1.385
O3: C2 1.193
O4: C2 1.385, C5 1.352
C5: O4 1.352, N6 1.270, H17 1.082
N6: C5 1.270, O7 1.424
O7: N6 1.424, C8 1.349
C8: O7 1.349, O9 1.202, C10 1.505
O9: C8 1.202
C10: C8 1.505, C11 1.526, H18 1.085, H19 1.093
C11: C10 1.526, O12 1.198, O13 1.332
O12: C11 1.198
O13: C11 1.332, H20 0.976

Double bonds: C2=O3, C5=N6, C8=O9, C11=O12

C5=N6 E: O4 and O7 on opposite sides

SMILES: CC(=O)O/C=N/OC(=O)CC(=O)O

---

atom	x (Å)	y (Å)	z (Å)
N1	-2.655	-0.637	-1.759
C2	-1.934	0.223	-1.477
C3	-0.989	1.257	-1.079
B4	0.157	0.786	-0.103
C5	0.243	-0.697	0.375
C6	1.385	-1.008	1.297
F7	2.567	-0.706	0.690
F8	1.305	-0.234	2.415
H9	-0.527	1.693	-1.969
H10	-1.529	2.083	-0.609
H11	0.939	1.611	0.239
H12	-0.699	-0.973	0.859
H13	0.297	-1.351	-0.501
H14	1.440	-2.046	1.621

Bonds of each atom but hydrogen, with their lengths:
N1: C2 1.157
C2: N1 1.157, C3 1.456
C3: C2 1.456, B4 1.577, H9 1.093, H10 1.093
B4: C3 1.577, C5 1.561, H11 1.187
C5: B4 1.561, C6 1.500, H12 1.094, H13 1.095
C6: C5 1.500, F7 1.363, F8 1.362, H14 1.089
F7: C6 1.363
F8: C6 1.362

Triple bond: N1#C2

SMILES: N#CCBCC(F)F

---

atom	x (Å)	y (Å)	z (Å)
N1	-3.372	2.300	3.864
C2	-2.761	1.943	2.948
C3	-2.005	1.500	1.812
C4	-1.767	2.374	0.752
C5	-1.035	1.938	-0.343
C6	-0.537	0.635	-0.395
C7	0.234	0.209	-1.571
C8	0.694	-1.005	-1.762
C9	1.115	-2.225	-1.947
O10	2.331	-2.757	-1.531
C11	3.147	-1.978	-0.786
F12	3.553	-0.895	-1.441
F13	4.204	-2.703	-0.476
F14	2.568	-1.571	0.342
C15	-0.778	-0.231	0.676
C16	-1.506	0.194	1.772
H17	-2.152	3.382	0.791
H18	-0.847	2.614	-1.166
H19	0.439	0.968	-2.320
H20	0.550	-2.981	-2.468
H21	-0.384	-1.237	0.645
H22	-1.691	-0.473	2.602

Bonds of each atom but hydrogen, with their lengths:
N1: C2 1.158
C2: N1 1.158, C3 1.435
C3: C2 1.435, C4 1.394, C16 1.399
C4: C3 1.394, C5 1.387, H17 1.080
C5: C4 1.387, C6 1.396, H18 1.082
C6: C5 1.396, C7 1.469, C15 1.398
C7: C6 1.469, C8 1.312, H19 1.086
C8: C7 1.312, C9 1.304
C9: C8 1.304, O10 1.391, H20 1.078
O10: C9 1.391, C11 1.352
C11: O10 1.352, F12 1.329, F13 1.319, F14 1.332
F12: C11 1.329
F13: C11 1.319
F14: C11 1.332
C15: C6 1.398, C16 1.383, H21 1.081
C16: C3 1.399, C15 1.383, H22 1.081

Double bonds: C7=C8, C8=C9
Triple bond: N1#C2
Aromatic bonds: C3:C4, C3:C16, C4:C5, C5:C6, C6:C15, C15:C16

SMILES: N#Cc1ccc(C=C=COC(F)(F)F)cc1